# Geometry and vibrations of CS[C@@](C)(O)C#N, C4H7NOS, calculated (gas phase, Å, at the energy minimum)

Frequencies (harmonic, cm-1): 90, 148, 152, 189, 224, 242, 282, 329, 396, 414, 502, 584, 638, 739, 838, 951, 986, 992, 1120, 1138, 1160, 1356, 1372, 1412, 1474, 1493, 1495, 1498, 2292, 3052, 3056, 3139, 3154, 3155, 3160, 3803
Zero-point energy: 67.2 kcal/mol
Entropy at 298.15 K (vibrations below 60 cm^-1 counted as 60): 378.3 J/(mol K)
Rotational constants (GHz): 2.589, 2.053, 1.589

14
CS[C@@](C)(O)C#N
H -2.1343 -0.0630 2.3441
C 0.3147 0.0697 -0.4571
H -0.4064 -0.4665 2.4253
H 0.4255 -1.5617 -1.8748
O 0.4536 1.4730 -0.4162
H -0.3742 -0.0990 -2.4778
H 1.3904 -0.1292 -2.2949
H -0.9254 1.1614 1.9081
N 2.2016 -0.9097 1.0885
C 0.4500 -0.4749 -1.8729
S -1.2967 -0.4790 0.1887
C 1.3847 -0.4624 0.4034
H -0.3219 1.8399 -0.8524
C -1.1617 0.1014 1.8880